## Computed geometry and vibrations (isolated molecules, Å, at the energy minimum)

### OCC1=C[C@@H]1Cl, C4H5ClO

11
OCC1=C[C@@H]1Cl
H -0.243 1.595 -1.790
H 1.169 -1.174 -1.792
C 0.191 -0.032 1.319
C 0.003 0.690 -1.267
H 1.189 -0.292 1.668
H -1.028 1.435 1.656
O -0.143 1.194 1.933
C 0.257 -0.752 -1.395
H -0.481 -0.840 1.625
C 0.188 0.037 -0.155
Cl -1.102 -1.862 -1.801

Vibrational wavenumbers, cm⁻¹: 70, 137, 196, 296, 361, 376, 545, 668, 753, 792, 966, 996, 1033, 1073, 1109, 1174, 1220, 1291, 1379, 1422, 1493, 1813, 3026, 3099, 3163, 3296, 3842
Zero-point energy: 212.9 kJ/mol
Entropy at 298.15 K (vibrations below 60 cm^-1 counted as 60): 343.8 J/(mol K)
Rotational constants (GHz): 7.293, 1.406, 1.289

### CCOc1cc(NC(=O)[C@@H]2C[C@@H](C#N)CN2)ncn1, C12H15N5O2

34
CCOc1cc(NC(=O)[C@@H]2C[C@@H](C#N)CN2)ncn1
H 2.253 -0.034 5.852
H -3.264 1.054 -0.812
H 3.381 -2.731 0.015
H 0.186 -0.521 -1.918
N 0.166 -0.036 -1.030
C 1.078 -0.466 -0.075
N 2.955 -1.498 1.604
C 2.168 -0.507 2.001
H -2.582 -1.357 -2.114
C -1.582 1.169 -2.195
H 4.279 -0.475 3.593
H 0.559 0.874 1.539
C -0.771 0.945 -0.918
N -4.359 1.404 -5.086
H -3.448 2.329 -2.004
H -1.186 2.082 -2.638
C 3.308 -0.601 4.069
C 1.184 0.070 1.193
C -3.088 1.316 -1.852
H -1.397 0.427 -4.089
H -4.676 -0.127 -2.332
O 2.297 -0.014 3.234
C 2.746 -1.922 0.354
O -0.970 1.621 0.072
N -1.445 0.059 -3.148
N 1.858 -1.472 -0.513
H 3.413 1.169 5.281
H 3.117 -1.670 4.160
H -2.819 -1.372 -3.869
C 3.233 0.103 5.399
C -3.781 0.301 -2.779
C -4.138 0.917 -4.060
C -2.663 -0.733 -3.005
H 3.986 -0.304 6.071

Vibrational wavenumbers, cm⁻¹: 17, 32, 39, 59, 72, 75, 96, 113, 155, 178, 219, 225, 247, 265, 276, 302, 346, 351, 447, 460, 479, 493, 519, 562, 636, 667, 707, 714, 743, 773, 784, 795, 818, 832, 845, 864, 894, 897, 911, 934, 962, 975, 997, 998, 1012, 1045, 1057, 1081, 1102, 1136, 1141, 1187, 1195, 1204, 1212, 1223, 1233, 1264, 1293, 1304, 1318, 1321, 1343, 1354, 1369, 1375, 1388, 1426, 1463, 1475, 1495, 1495, 1501, 1507, 1512, 1529, 1556, 1612, 1646, 1758, 2287, 3053, 3054, 3065, 3085, 3092, 3106, 3109, 3134, 3141, 3142, 3151, 3188, 3267, 3534, 3539
Zero-point energy: 722.8 kJ/mol
Entropy at 298.15 K (vibrations below 60 cm^-1 counted as 60): 568.7 J/(mol K)
Rotational constants (GHz): 1.210, 0.137, 0.127

### C=C/C=C(/C(N)=O)C(=O)Cl, C6H6ClNO2

16
C=C/C=C(/C(N)=O)C(=O)Cl
O -1.469 -2.014 -0.540
C 1.735 -0.340 0.133
O 2.573 -0.753 -0.610
H 0.561 2.229 0.775
H -2.497 2.326 0.572
H 0.246 -3.494 -1.510
C -0.275 -1.786 -0.587
H 1.566 -2.385 -1.283
C 0.275 -0.484 -0.043
C -1.489 2.677 0.746
C -0.634 0.487 0.183
C -0.438 1.859 0.597
H -1.362 3.707 1.045
H -1.656 0.192 -0.032
Cl 2.243 0.444 1.644
N 0.622 -2.665 -1.088

Vibrational wavenumbers, cm⁻¹: 44, 60, 98, 147, 206, 218, 251, 340, 389, 397, 404, 432, 504, 580, 622, 667, 710, 731, 780, 860, 960, 979, 982, 1028, 1098, 1124, 1233, 1332, 1354, 1377, 1457, 1620, 1625, 1672, 1757, 1787, 3152, 3159, 3214, 3252, 3589, 3727
Zero-point energy: 298.6 kJ/mol
Entropy at 298.15 K (vibrations below 60 cm^-1 counted as 60): 422.4 J/(mol K)
Rotational constants (GHz): 1.238, 0.999, 0.601

### C=C/C=C(\C(N)=O)C(=O)Cl, C6H6ClNO2

16
C=C/C=C(\C(N)=O)C(=O)Cl
O 2.652 -0.746 -1.336
Cl 2.566 -1.611 1.075
O -1.399 0.117 -1.601
C 0.546 -0.299 -0.300
H 1.565 0.215 -2.642
C -0.180 0.082 -1.570
H 0.089 0.585 -3.495
H 0.540 -0.453 1.774
H -1.114 0.110 3.304
N 0.579 0.408 -2.638
H -2.699 0.894 2.766
H -1.961 0.760 0.415
C -0.040 -0.147 0.913
C 1.930 -0.809 -0.385
C -1.739 0.479 2.500
C -1.337 0.414 1.222

Vibrational wavenumbers, cm⁻¹: 35, 51, 114, 153, 189, 248, 301, 314, 373, 411, 425, 438, 527, 573, 596, 668, 707, 772, 791, 816, 958, 977, 989, 1039, 1126, 1147, 1246, 1313, 1327, 1399, 1459, 1614, 1616, 1664, 1745, 1777, 3147, 3184, 3236, 3254, 3577, 3720
Zero-point energy: 299.2 kJ/mol
Entropy at 298.15 K (vibrations below 60 cm^-1 counted as 60): 419.7 J/(mol K)
Rotational constants (GHz): 1.261, 0.975, 0.563

### C=CCOC/C=C/OC(C)=O, C8H12O3

23
C=CCOC/C=C/OC(C)=O
C 0.966 3.237 -0.716
C -0.280 -4.249 1.335
H -1.306 -3.964 1.516
O -1.247 -1.946 0.174
H -2.771 -0.759 -0.343
O 0.157 2.449 0.048
H 1.541 -3.798 0.398
H -1.296 0.667 1.202
C -0.351 1.313 -0.548
H 1.893 4.101 0.992
C 0.513 -3.502 0.571
H -0.096 1.191 -1.590
H 0.750 -1.415 0.244
H 0.256 -2.320 -1.183
O 1.254 2.988 -1.853
H 0.550 5.028 0.343
C 1.416 4.427 0.071
H 2.104 5.014 -0.526
C -1.688 -0.757 -0.457
H -1.458 -0.789 -1.529
H 0.088 -5.156 1.791
C 0.105 -2.232 -0.098
C -1.101 0.474 0.156

Vibrational wavenumbers, cm⁻¹: 22, 28, 49, 73, 98, 121, 145, 187, 197, 265, 319, 333, 390, 489, 537, 567, 596, 618, 657, 841, 918, 920, 944, 971, 978, 990, 1015, 1020, 1047, 1072, 1098, 1128, 1161, 1176, 1262, 1270, 1282, 1308, 1321, 1344, 1402, 1412, 1428, 1454, 1480, 1487, 1499, 1513, 1700, 1727, 1820, 2968, 3001, 3009, 3068, 3098, 3144, 3155, 3168, 3185, 3186, 3220, 3256
Zero-point energy: 497.3 kJ/mol
Entropy at 298.15 K (vibrations below 60 cm^-1 counted as 60): 474.1 J/(mol K)
Rotational constants (GHz): 2.755, 0.363, 0.350

### C=CCOC/C=C\OC(C)=O, C8H12O3

23
C=CCOC/C=C\OC(C)=O
O -0.872 1.551 -0.812
C 0.345 1.399 -1.449
C 0.922 -3.688 1.787
H 0.037 -1.253 1.428
C -3.173 1.998 -0.753
H 0.570 -1.315 -0.261
C -1.940 1.887 -1.592
H 2.224 1.525 1.179
O 1.907 -0.450 1.052
H 2.396 -2.989 0.465
H -3.006 2.708 0.055
H 0.320 1.553 -2.516
H 2.354 0.969 -1.304
C 1.484 0.865 0.729
C 1.481 -2.770 1.001
C 1.432 1.088 -0.751
C 0.905 -1.414 0.778
H -4.001 2.320 -1.373
H 1.354 -4.672 1.899
H 0.014 -3.477 2.336
H 0.512 1.075 1.184
H -3.395 1.032 -0.304
O -1.870 2.058 -2.777

Vibrational wavenumbers, cm⁻¹: 15, 29, 50, 72, 77, 116, 126, 168, 227, 282, 309, 398, 411, 442, 562, 597, 608, 642, 663, 784, 923, 931, 943, 963, 969, 996, 999, 1016, 1032, 1069, 1072, 1125, 1162, 1189, 1254, 1259, 1272, 1307, 1316, 1374, 1400, 1410, 1429, 1470, 1480, 1487, 1504, 1517, 1701, 1723, 1821, 2984, 3022, 3035, 3066, 3102, 3141, 3146, 3171, 3185, 3193, 3238, 3240
Zero-point energy: 497.7 kJ/mol
Entropy at 298.15 K (vibrations below 60 cm^-1 counted as 60): 476.0 J/(mol K)
Rotational constants (GHz): 1.901, 0.447, 0.401